Calculated geometry (isolated molecules, Å, at the energy minimum)

36
C18H18
C -1.612 -2.571 2.460
H -1.368 -0.765 -1.964
H -1.119 -2.016 -3.268
H 0.628 -3.135 -1.839
H 2.548 0.621 -3.692
H -0.103 0.300 -0.353
C -0.695 -1.459 -2.447
H 1.277 0.212 1.534
H 0.377 -1.993 3.011
H -2.016 1.057 1.212
C 0.506 0.573 2.218
H -0.196 2.591 2.756
C 2.518 2.294 -2.345
C 0.655 0.844 -0.901
H 2.284 3.812 -0.845
H -3.894 -0.532 1.017
C 1.980 2.830 -1.184
H -3.640 -2.863 1.808
H 0.920 0.488 3.225
C 0.499 2.674 0.802
C 2.128 1.032 -2.783
H 1.266 -1.368 -3.451
H 0.356 -1.882 -0.543
C 0.342 -2.123 -1.597
C 0.750 -1.036 -2.560
H 3.243 2.859 -2.914
C -1.901 0.041 1.566
C -0.688 -0.356 2.124
C -0.560 -1.673 2.573
C 0.229 2.019 1.940
H 0.321 3.744 0.782
C 1.052 2.099 -0.436
H -1.492 -3.587 2.811
C 1.184 0.295 -2.069
C -2.819 -2.166 1.897
C -2.960 -0.858 1.453

Structure: C(=C/c1cccc(C2CC2)c1)/Cc1ccccc1

36
C18H18
C -3.364 1.242 -1.773
C 2.945 -1.593 1.032
C 3.356 -3.350 -1.111
C 2.688 -0.638 2.163
H 3.517 -4.028 -1.937
H 3.504 0.088 2.221
H -3.990 0.366 -1.886
H -0.839 1.499 2.959
C 2.730 -3.795 0.048
H 2.402 -4.822 0.126
H -4.110 2.629 0.441
H -1.702 2.156 -2.913
H 4.268 -1.674 -2.097
C 1.387 0.112 2.061
C -2.521 2.145 1.809
C -1.332 1.458 1.997
H 2.036 -3.268 2.010
C -1.460 0.654 -0.261
C 0.491 -0.027 1.079
C 2.526 -2.920 1.110
H 3.898 -0.127 -0.209
H 0.706 -0.722 0.275
H -1.042 0.074 -1.075
C 3.572 -1.157 -0.136
H -2.833 1.155 -3.935
H -3.635 3.428 -1.985
C 3.777 -2.027 -1.201
C -0.777 0.704 0.956
H -2.940 2.723 2.621
C -3.183 2.091 0.584
C -3.850 2.484 -2.463
H -4.790 2.441 -2.991
C -2.657 1.341 -0.464
H 2.705 -1.182 3.112
H 1.202 0.822 2.861
C -2.683 1.718 -3.027

Structure: C(=C\c1cccc(C2CC2)c1)/Cc1ccccc1

26
C11H13BrO
C 2.462 -1.628 0.833
H 0.208 -0.718 1.832
C -1.008 -0.015 0.226
C -3.346 0.605 0.077
H 2.567 -1.179 1.823
C -0.660 1.105 -0.531
H -3.766 2.402 -1.028
H 2.772 0.672 -0.527
C 1.777 0.601 -0.087
H -2.615 -1.128 1.102
H 1.831 1.026 0.921
C 0.770 1.384 -0.917
H 0.904 1.132 -1.971
C -2.352 -0.253 0.519
H 2.045 -3.390 0.183
C 0.034 -0.957 0.776
H -1.397 2.831 -1.564
Br 1.242 -1.699 -1.700
O 2.144 -2.981 1.049
H -4.381 0.405 0.316
H 3.411 -1.516 0.302
C 1.383 -0.854 0.090
H 0.972 2.452 -0.823
H -0.325 -1.984 0.750
C -3.002 1.724 -0.677
C -1.669 1.963 -0.975

Structure: OC[C@]1(Br)CCc2ccccc2C1